Vibrations (computed, isolated molecules, harmonic)

**O=C(OCO)OCS, C3H6O4S**

Frequencies (harmonic, cm-1): 67, 77, 122, 161, 244, 308, 355, 364, 464, 540, 634, 700, 747, 809, 819, 930, 964, 1069, 1079, 1131, 1145, 1306, 1313, 1320, 1383, 1423, 1462, 1479, 1524, 1773, 2716, 3079, 3112, 3185, 3186, 3801
Zero-point energy: 64.0 kcal/mol
Entropy at 298.15 K (vibrations below 60 cm^-1 counted as 60): 385.9 J/(mol K)
Rotational constants (GHz): 5.018, 0.798, 0.764

**CC(=O)Oc1nc2ccc(CN)cc2[nH]1, C10H11N3O2**

Frequencies (harmonic, cm-1): 36, 49, 54, 83, 109, 126, 192, 222, 248, 301, 304, 321, 388, 423, 439, 503, 526, 554, 588, 603, 630, 649, 716, 742, 770, 787, 825, 843, 861, 895, 944, 962, 965, 1014, 1019, 1064, 1070, 1073, 1146, 1153, 1180, 1218, 1242, 1267, 1294, 1316, 1334, 1373, 1414, 1432, 1469, 1479, 1486, 1489, 1513, 1537, 1588, 1632, 1656, 1681, 1809, 2995, 3051, 3070, 3146, 3173, 3188, 3206, 3210, 3502, 3592, 3652
Zero-point energy: 129.2 kcal/mol
Entropy at 298.15 K (vibrations below 60 cm^-1 counted as 60): 488.4 J/(mol K)
Rotational constants (GHz): 1.654, 0.287, 0.247

**N#CC[C@H]1N[C@H]1C(N)=O, C5H7N3O**

Frequencies (harmonic, cm-1): 48, 72, 115, 171, 263, 353, 366, 398, 415, 487, 539, 552, 659, 750, 823, 847, 907, 943, 974, 986, 1033, 1088, 1125, 1173, 1212, 1255, 1288, 1330, 1357, 1430, 1472, 1486, 1604, 1774, 2301, 3072, 3126, 3160, 3185, 3542, 3584, 3728
Zero-point energy: 78.6 kcal/mol
Entropy at 298.15 K (vibrations below 60 cm^-1 counted as 60): 389.7 J/(mol K)
Rotational constants (GHz): 3.615, 0.903, 0.868

**N#CC[C@H]1N[C@@H]1C(N)=O, C5H7N3O**

Frequencies (harmonic, cm-1): 44, 80, 100, 195, 232, 289, 325, 365, 403, 446, 536, 567, 643, 750, 830, 856, 929, 946, 985, 1033, 1059, 1098, 1130, 1186, 1199, 1284, 1294, 1313, 1327, 1421, 1476, 1492, 1633, 1764, 2298, 3070, 3120, 3162, 3166, 3468, 3605, 3742
Zero-point energy: 78.4 kcal/mol
Entropy at 298.15 K (vibrations below 60 cm^-1 counted as 60): 393.8 J/(mol K)
Rotational constants (GHz): 2.801, 1.023, 0.827

**CC(=O)CC1=CCC[C@H]1[Si](C)(C)C, C11H20OSi**

Frequencies (harmonic, cm-1): 12, 39, 47, 105, 111, 114, 129, 147, 159, 177, 187, 198, 213, 228, 237, 266, 304, 341, 391, 487, 497, 563, 601, 652, 679, 682, 694, 701, 709, 769, 777, 795, 830, 855, 861, 862, 876, 892, 922, 935, 968, 1032, 1038, 1041, 1050, 1136, 1164, 1170, 1225, 1244, 1258, 1267, 1285, 1289, 1295, 1305, 1317, 1333, 1368, 1394, 1460, 1460, 1461, 1468, 1470, 1472, 1475, 1481, 1485, 1495, 1511, 1683, 1770, 3010, 3024, 3024, 3025, 3026, 3042, 3043, 3053, 3075, 3090, 3104, 3106, 3108, 3109, 3110, 3112, 3115, 3120, 3164, 3185
Zero-point energy: 178.1 kcal/mol
Entropy at 298.15 K (vibrations below 60 cm^-1 counted as 60): 543.2 J/(mol K)
Rotational constants (GHz): 0.900, 0.549, 0.425

**O=C[C@H]1CS[C@H]2CCC[C@H]2C1, C9H14OS**

Frequencies (harmonic, cm-1): 59, 97, 119, 167, 198, 218, 272, 311, 360, 374, 407, 457, 581, 647, 667, 772, 791, 818, 849, 863, 876, 895, 903, 943, 962, 1010, 1036, 1044, 1049, 1062, 1113, 1137, 1161, 1198, 1219, 1233, 1246, 1269, 1279, 1288, 1296, 1314, 1325, 1341, 1350, 1361, 1378, 1404, 1420, 1471, 1489, 1494, 1505, 1522, 1775, 2907, 3006, 3018, 3045, 3046, 3056, 3059, 3061, 3071, 3071, 3091, 3107, 3119, 3124
Zero-point energy: 136.1 kcal/mol
Entropy at 298.15 K (vibrations below 60 cm^-1 counted as 60): 419.8 J/(mol K)
Rotational constants (GHz): 1.501, 0.732, 0.583